## Calculated electron affinities of radicals (gas phase, 298.15 K, machine-learned potential, ±0.02 eV)

radical: anion, electron affinity (eV)
N#CCCCC[NH]: N#CCCCC[NH-], 1.177
N#C[CH]CCCN: N#C[CH-]CCCN, 1.503
CC(=O)NCC(=O)[CH]O: CC(=O)NCC(=O)[CH-]O, 1.935
CC(=O)N[CH]C(=O)CO: CC(=O)N[CH-]C(=O)CO, 2.147
N#C[CH]N=CCC#N: N#C[CH-]N=CCC#N, 2.286
[CH2]C(=O)NCC(=O)CO: [CH2-]C(=O)NCC(=O)CO, 2.310
[O]c1cc(Cl)[nH]n1: [O-]c1cc(Cl)[nH]n1, 2.314
[CH2]C(=O)OC(Br)CO: [CH2-]C(=O)OC(Br)CO, 2.581
CC(=O)OC(Br)C[O]: CC(=O)OC(Br)C[O-], 2.623
OC1=N[N]C(Cl)=C1: Oc1cc(Cl)[n-]n1, 2.969
N#C[CH]C=NCC#N: N#C[CH-]C=NCC#N, 3.009
[C]#CCC(=C)C=CC=C: [C-]#CCC(=C)C=CC=C, 3.075
CC(=O)[N]CC(=O)CO: CC(=O)[N-]CC(=O)CO, 3.445
FC1=N[N]N=N1: Fc1nn[n-]n1, 4.302
C=C(C)COP([O])(=O)O: C=C(C)COP(=O)([O-])O, 4.362